Reaction enthalpies from bond strengths, calculated (gas phase, 298.15 K, bond dissociation enthalpies in kJ/mol, from a machine-learned potential, ±2 kJ/mol)

O=C(O)C=CC[SiH3] + chlorine, ClCl → O=C(O)Cl + [SiH3]CC=CCl: ΔH -69.2 kJ/mol
  broken: C-C in O=C(O)C=CC[SiH3] 444.2, Cl-Cl in chlorine, ClCl 242.0
  formed: C-Cl in O=C(O)Cl 352.0, C-Cl in [SiH3]CC=CCl 403.4